## Electron affinities of radicals, computed (gas phase, 298.15 K, ±2 kJ/mol)

radical: anion | electron affinity (kJ/mol)
- [CH2]C(=O)OCC=COC: [CH2-]C(=O)OCC=COC | 172.1
- COC=CC[S]: COC=CC[S-] | 201.6
- COC=C[CH]S(C)(=O)=O: COC=C[CH-]S(C)(=O)=O | 175.3
- [CH2]S(=O)(=O)CC=COC: [CH2-]S(=O)(=O)CC=COC | 219.4
- COCC=CCB([O])O: COCC=CCB([O-])O | 292.4